Bonds broken and formed (computed, isolated molecules, 298.15 K, bond dissociation enthalpies in kJ/mol, ±2 kJ/mol)

CC(=O)OCCC(O)Br + CCl → COC(C)=O + OC(Br)CCCl
Broken: O-C in CC(=O)OCCC(O)Br 375.5, C-Cl in CCl 349.7
Formed: O-C in COC(C)=O 364.8, C-Cl in OC(Br)CCCl 354.8
ΔH = 725.2 - 719.6 = 5.6 kJ/mol

NC(=O)c1ccncc1 + OO → O + NC(=O)c1ccnc(O)c1
Broken: H-C in NC(=O)c1ccncc1 449.8, O-O in OO 209.5
Formed: H-O in O 496.4, C-O in NC(=O)c1ccnc(O)c1 481.9
ΔH = 659.3 - 978.3 = -319.0 kJ/mol